Enthalpies of isomers of C9H10F6N2O3S, computed (isolated molecules, 298.15 K, from a machine-learned potential, ±0.3 kcal/mol):

isomer: enthalpy above the lowest of these (kcal/mol)
- CS[C@]1(CN)OC[C@@H](OC(F)(F)F)[C@]1(C#N)OC(F)(F)F: 0.0
- CS[C@]1(CN)OC[C@@H](OC(F)(F)F)[C@@]1(C#N)OC(F)(F)F: 0.7
- CS[C@]1(CN)OC[C@H](OC(F)(F)F)[C@@]1(C#N)OC(F)(F)F: 0.9
- CS[C@]1(CN)OC[C@H](OC(F)(F)F)[C@]1(C#N)OC(F)(F)F: 1.2